## Bonds broken and formed, computed (gas phase, 298.15 K, bond dissociation enthalpies in kJ/mol, from a machine-learned potential, ±2 kJ/mol)

COC(=O)C(C)N=[N+]=[N-] + Cl (hydrogen chloride) -> COC(=O)C(CCl)N=[N+]=[N-] + [H][H] (hydrogen); broken C-H in COC(=O)C(C)N=[N+]=[N-] 431.6, Cl-H in Cl (hydrogen chloride) 431.1; formed C-Cl in COC(=O)C(CCl)N=[N+]=[N-] 352.6, H-H in [H][H] (hydrogen) 435.4; ΔH 862.7 - 788.0 = 74.7 kJ/mol

CC(C)(C#N)CS + Br (hydrogen bromide) -> CC(C)(Br)C#N + CS (methanethiol); broken C-C in CC(C)(C#N)CS 306.8, Br-H in Br (hydrogen bromide) 364.7; formed C-Br in CC(C)(Br)C#N 239.9, C-H in CS (methanethiol) 396.7; ΔH 671.5 - 636.6 = 34.9 kJ/mol